# Bond dissociation enthalpy by substituent, calculated (gas phase, 298.15 K, from a machine-learned potential, ±0.02 eV)

substituent: molecule | product | bond dissociation enthalpy (eV)
carbamoyl: NC(=O)C(O)(O)Cc1ccc(Cl)cc1 | NC(=O)[C](O)Cc1ccc(Cl)cc1 + [OH] | 3.853
ethynyl: C#CC(O)(O)Cc1ccc(Cl)cc1 | C#C[C](O)Cc1ccc(Cl)cc1 + [OH] | 3.777
cyanomethyl: N#CCC(O)(O)Cc1ccc(Cl)cc1 | N#CC[C](O)Cc1ccc(Cl)cc1 + [OH] | 4.367
2-hydroxyethyl: OCCC(O)(O)Cc1ccc(Cl)cc1 | OCC[C](O)Cc1ccc(Cl)cc1 + [OH] | 4.340
H: OC(O)Cc1ccc(Cl)cc1 | [OH] + O[CH]Cc1ccc(Cl)cc1 | 4.357
methylsulfonyl: CS(=O)(=O)C(O)(O)Cc1ccc(Cl)cc1 | CS(=O)(=O)[C](O)Cc1ccc(Cl)cc1 + [OH] | 4.144

formyl: CCNC(=O)OCC=O | CC[NH] + O=[C]OCC=O | 4.511
ethyl: CCCOC(=O)NCC | CCCO[C]=O + CC[NH] | 4.389
vinyl: C=CCOC(=O)NCC | C=CCO[C]=O + CC[NH] | 4.399
hydroxy: CCNC(=O)OCO | CC[NH] + O=[C]OCO | 4.498
methoxy: CCNC(=O)OCOC | CC[NH] + COCO[C]=O | 4.394
phenyl: CCNC(=O)OCc1ccccc1 | CC[NH] + O=[C]OCc1ccccc1 | 4.408
dimethylamino: CCNC(=O)OCN(C)C | CC[NH] + CN(C)CO[C]=O | 4.339
hydroxymethyl: CCNC(=O)OCCO | CC[NH] + O=[C]OCCO | 4.462
acetyl: CCNC(=O)OCC(C)=O | CC[NH] + CC(=O)CO[C]=O | 4.499
benzyl: CCNC(=O)OCCc1ccccc1 | CC[NH] + O=[C]OCCc1ccccc1 | 4.416
methylthio: CCNC(=O)OCSC | CC[NH] + CSCO[C]=O | 4.425
isopropyl: CCNC(=O)OCC(C)C | CC[NH] + CC(C)CO[C]=O | 4.397
cyclopropyl: CCNC(=O)OCC1CC1 | CC[NH] + O=[C]OCC1CC1 | 4.399
tert-butyl: CCNC(=O)OCC(C)(C)C | CC[NH] + CC(C)(C)CO[C]=O | 4.389
bromo: CCNC(=O)OCBr | CC[NH] + O=[C]OCBr | 4.429
methylsulfonyl: CCNC(=O)OCS(C)(=O)=O | CC[NH] + CS(=O)(=O)CO[C]=O | 4.536
carbamoyl: CCNC(=O)OCC(N)=O | CC[NH] + NC(=O)CO[C]=O | 4.467
amino: CCNC(=O)OCN | CC[NH] + NCO[C]=O | 4.346
aminomethyl: CCNC(=O)OCCN | CC[NH] + NCCO[C]=O | 4.386
trifluoromethyl: CCNC(=O)OCC(F)(F)F | CC[NH] + O=[C]OCC(F)(F)F | 4.512
ethynyl: C#CCOC(=O)NCC | C#CCO[C]=O + CC[NH] | 4.438
acetamido: CCNC(=O)OCNC(C)=O | CC[NH] + CC(=O)NCO[C]=O | 4.477
acetoxy: CCNC(=O)OCOC(C)=O | CC[NH] + CC(=O)OCO[C]=O | 4.439
methoxycarbonyl: CCNC(=O)OCC(=O)OC | CC[NH] + COC(=O)CO[C]=O | 4.501
fluoro: CCNC(=O)OCF | CC[NH] + O=[C]OCF | 4.473
chloro: CCNC(=O)OCCl | CC[NH] + O=[C]OCCl | 4.407
H: CCNC(=O)OC | CC[NH] + CO[C]=O | 4.410
cyano: CCNC(=O)OCC#N | CC[NH] + N#CCO[C]=O | 4.535
carboxy: CCNC(=O)OCC(=O)O | CC[NH] + O=[C]OCC(=O)O | 4.498
methyl: CCNC(=O)OCC | CC[NH] + CCO[C]=O | 4.393
nitro: CCNC(=O)OC[N+](=O)[O-] | CC[NH] + O=[C]OC[N+](=O)[O-] | 4.638
mercapto: CCNC(=O)OCS | CC[NH] + O=[C]OCS | 4.472

H: CP(C)c1ccco1 (2-dimethylphosphinofuran) | CP(C)c1c[c]co1 + [H] | 5.194
trimethylsilyl: CP(C)c1ccc([Si](C)(C)C)o1 | CP(C)c1c[c]c([Si](C)(C)C)o1 + [H] | 5.156
fluoro: CP(C)c1ccc(F)o1 | CP(C)c1c[c]c(F)o1 + [H] | 5.281
chloromethyl: CP(C)c1ccc(CCl)o1 | CP(C)c1c[c]c(CCl)o1 + [H] | 5.200
methoxymethyl: COCc1ccc(P(C)C)o1 | COCc1[c]cc(P(C)C)o1 + [H] | 5.187
4-methylphenyl: Cc1ccc(-c2ccc(P(C)C)o2)cc1 | Cc1ccc(-c2[c]cc(P(C)C)o2)cc1 + [H] | 5.178
methyl: Cc1ccc(P(C)C)o1 | Cc1[c]cc(P(C)C)o1 + [H] | 5.190